# Reaction energies, calculated (isolated molecules, 298.15 K, ±0.03 eV)

reaction: type; ΔH (eV)
- CC(=O)OCC(C)(C)N(C)C + O = CC(=O)O + CN(C)C(C)(C)CO: hydrolysis of the C(=O)-O bond; 0.074
- CC(=O)OCC(C)(C)O + ClCl = CC(=O)OCC(C)(O)CCl + Cl: chlorination of a saturated carbon; -1.221
- CC(=O)OCC(C)(C)S + ClCl = CC(=O)OC(Cl)C(C)(C)S + Cl: chlorination of a saturated carbon; -1.318
- CC(=O)OCC(C)(C)[N+](=O)[O-] + O = CC(=O)O + CC(C)(CO)[N+](=O)[O-]: hydrolysis of the C(=O)-O bond; 0.075
- CC(=O)OCC(C)(C)c1ccccc1 + ClCl = CC(C)(COC(=O)CCl)c1ccccc1 + Cl: chlorination of a saturated carbon; -1.014
- CC(C)(Br)CC#N + O = CC(C)(Br)CC(N)=O: addition of water to the C≡N bond; -0.749
- CC(C)(Br)CC(=O)O = C=C(C)CC(=O)O + Br: loss of hydrogen bromide; 0.811
- CC(C)(Br)CC(N)=O + N = CC(C)(N)CC(N)=O + Br: exchange of bromine for amino; 0.098
- CC(C)(Br)CC=O + OO = CC(C)(Br)CC(=O)O + O: oxidation of the C(=O)-H group with hydrogen peroxide; -3.842
- CC(C)(Br)CCO + ClCl = CC(Br)(CCl)CCO + Cl: chlorination of a saturated carbon; -1.205
- CC(C)(Br)CCc1ccccc1 = CC(C)=CCc1ccccc1 + Br: loss of hydrogen bromide; 0.801
- CC(C)(Br)CO + N = CC(C)(N)CO + Br: exchange of bromine for amino; 0.183